**Geometry and vibrations (calculated, gas phase, Å, at the energy minimum)**

NCN1CC[C@H](C(F)(F)F)CC1=O, C7H11F3N2O:

Frequencies (harmonic, cm-1): 49, 56, 81, 123, 136, 156, 204, 255, 303, 309, 366, 398, 432, 451, 485, 519, 564, 588, 639, 652, 710, 732, 833, 858, 882, 925, 939, 967, 1024, 1075, 1116, 1134, 1148, 1163, 1182, 1196, 1215, 1277, 1288, 1298, 1308, 1322, 1354, 1381, 1390, 1400, 1418, 1436, 1472, 1483, 1500, 1503, 1537, 1663, 1719, 2990, 3047, 3057, 3063, 3078, 3084, 3117, 3137, 3148, 3516, 3608
Zero-point energy: 505 kJ/mol
Entropy at 298.15 K (vibrations below 60 cm^-1 counted as 60): 460.2 J/(mol K)
Rotational constants (GHz): 1.768, 0.423, 0.382

24
C7H11F3N2O
N 0.4029 2.1355 2.6603
C 1.2390 1.8528 1.5220
N 0.7075 0.8949 0.5469
C 1.0516 -0.5065 0.7393
C 0.6673 -1.3638 -0.4486
C -0.7882 -1.1040 -0.8033
C -1.2624 -2.0251 -1.9001
F -0.5346 -1.8941 -3.0170
F -2.5371 -1.7886 -2.2287
F -1.1819 -3.3092 -1.5271
C -0.9532 0.3558 -1.2014
C -0.3352 1.3277 -0.2157
O -0.7398 2.4790 -0.1491
H 0.1840 1.2993 3.1832
H -0.4616 2.5560 2.3476
H 2.1901 1.4511 1.8664
H 1.4187 2.7848 0.9956
H 2.1271 -0.5668 0.9056
H 0.5625 -0.8925 1.6417
H 1.2960 -1.1158 -1.3052
H 0.8314 -2.4114 -0.2010
H -1.4196 -1.3281 0.0604
H -0.4671 0.5321 -2.1635
H -1.9974 0.6366 -1.3082

COC(CC(C)(C)C)(OC)C(=O)O, C9H18O4:

Frequencies (harmonic, cm-1): 61, 70, 82, 103, 119, 146, 176, 200, 207, 225, 236, 258, 283, 299, 306, 324, 348, 377, 400, 408, 422, 480, 526, 592, 650, 683, 750, 774, 790, 873, 943, 954, 960, 968, 1000, 1023, 1061, 1087, 1097, 1129, 1183, 1186, 1198, 1203, 1226, 1232, 1248, 1285, 1292, 1347, 1373, 1401, 1408, 1412, 1437, 1467, 1470, 1480, 1485, 1492, 1496, 1502, 1508, 1513, 1520, 1521, 1528, 1530, 1848, 3021, 3026, 3030, 3035, 3040, 3044, 3081, 3094, 3098, 3102, 3108, 3116, 3123, 3141, 3145, 3151, 3159, 3704
Zero-point energy: 708 kJ/mol
Entropy at 298.15 K (vibrations below 60 cm^-1 counted as 60): 509.9 J/(mol K)
Rotational constants (GHz): 1.017, 0.642, 0.584

31
C9H18O4
C -2.1268 1.0068 1.9168
O -1.9140 -0.2429 1.2736
C -0.9968 -0.2221 0.1777
C 0.3703 0.2868 0.6465
C 1.6409 0.0952 -0.2063
C 2.1742 -1.3363 -0.1161
C 1.4357 0.4872 -1.6681
C 2.6933 1.0232 0.4072
O -1.4280 0.6271 -0.8272
C -2.6946 0.3121 -1.3995
C -0.9668 -1.6984 -0.2798
O -0.7471 -2.0328 -1.4084
O -1.1654 -2.5858 0.7014
H -3.0363 0.8972 2.4993
H -1.3006 1.2573 2.5815
H -2.2576 1.7996 1.1814
H 0.5542 -0.1505 1.6317
H 0.2258 1.3599 0.7907
H 3.1393 -1.3962 -0.6208
H 2.3245 -1.6289 0.9249
H 1.5152 -2.0604 -0.5881
H 0.7344 -0.1787 -2.1651
H 2.3923 0.4367 -2.1908
H 1.0542 1.5051 -1.7497
H 2.8578 0.7901 1.4610
H 2.3860 2.0672 0.3315
H 3.6441 0.9111 -0.1145
H -2.6466 -0.6187 -1.9612
H -3.4632 0.2422 -0.6298
H -2.9266 1.1317 -2.0717
H -1.4718 -2.0848 1.4720